**Conformers (computed, isolated molecules, atoms numbered as in the SMILES, hydrogens last, ±0.4 kJ/mol)**

CC(=O)Cc1cccc(CO)c1

| conformer | shape | energy above the lowest (kJ/mol) |
| --- | --- | --- |
| 1 | C1-C2-C4-C5 78°; C2-C4-C5-C6 -109°; C8-C9-C10-O11 44°; C9-C10-O11-H23 59° | 0.00 |
| 2 | C1-C2-C4-C5 -68°; C2-C4-C5-C6 106°; C8-C9-C10-O11 131°; C9-C10-O11-H23 -56° | 1.66 |
| 3 | C1-C2-C4-C5 76°; C2-C4-C5-C6 -115°; C8-C9-C10-O11 -8°; C9-C10-O11-H23 179° | 3.25 |
| 4 | C1-C2-C4-C5 58°; C2-C4-C5-C6 72°; C8-C9-C10-O11 -167°; C9-C10-O11-H23 -175° | 3.49 |
| 5 | C1-C2-C4-C5 -68°; C2-C4-C5-C6 -67°; C8-C9-C10-O11 7°; C9-C10-O11-H23 -178° | 4.51 |

CC(=O)Cc1cccc(Cc2ccncc2)c1

| conformer | shape | energy above the lowest (kJ/mol) |
| --- | --- | --- |
| 1 | C1-C2-C4-C5 -77°; C2-C4-C5-C6 -76°; C8-C9-C10-C11 122°; C9-C10-C11-C12 129° | 0.00 |
| 2 | C1-C2-C4-C5 75°; C2-C4-C5-C6 76°; C8-C9-C10-C11 -126°; C9-C10-C11-C12 57° | 0.03 |
| 3 | C1-C2-C4-C5 77°; C2-C4-C5-C6 -113°; C8-C9-C10-C11 -56°; C9-C10-C11-C12 124° | 1.26 |
| 4 | C1-C2-C4-C5 65°; C2-C4-C5-C6 -119°; C8-C9-C10-C11 107°; C9-C10-C11-C12 -69° | 1.81 |
| 5 | C1-C2-C4-C5 66°; C2-C4-C5-C6 65°; C8-C9-C10-C11 119°; C9-C10-C11-C12 -47° | 1.90 |